# Proton affinities, calculated (gas phase, 298.15 K, from a machine-learned potential, ±0.4 kcal/mol)

## CSC=CB(O)O

| ion formed | atom | proton affinity (kcal/mol) |
| --- | --- | --- |
| C[SH+]C=CB(O)O | S | 200.6 |
| CSC=CB(O)[OH2+] | O | 195.0 |

## CSC=CCC(C)=O

| ion formed | atom | proton affinity (kcal/mol) |
| --- | --- | --- |
| CSC=CCC(C)=[OH+] | O | 208.3 |
| C[SH+]C=CCC(C)=O | S | 201.4 |

## CSC=CCCO

| ion formed | atom | proton affinity (kcal/mol) |
| --- | --- | --- |
| CSC=CCC[OH2+] | O | 203.8 |
| C[SH+]C=CCCO | S | 202.3 |

## CSC=CCO

| ion formed | atom | proton affinity (kcal/mol) |
| --- | --- | --- |
| C[SH+]C=CCO | S | 202.5 |